**Electron affinities of radicals, calculated (isolated molecules, 298.15 K, machine-learned potential, ±0.7 kcal/mol)**

radical	anion	electron affinity (kcal/mol)
CP(C[NH])C(C)(CF)C1(N)CC(NS(=O)(=O)c2csnn2)C1	CP(C[NH-])C(C)(CF)C1(N)CC(NS(=O)(=O)c2csnn2)C1	40.1
CP(CN)C(C)(CF)C1(N)CC([N]S(=O)(=O)c2csnn2)C1	CP(CN)C(C)(CF)C1(N)CC([N-]S(=O)(=O)c2csnn2)C1	85.5
CP(C[NH])C1SCOCC1C(F)(F)F	CP(C[NH-])C1SCOCC1C(F)(F)F	36.7
CP(C[NH])c1ccoc1	CP(C[NH-])c1ccoc1	28.0